Electron affinities of radicals, calculated (gas phase, 298.15 K, ±0.5 kcal/mol):

radical: anion; electron affinity (kcal/mol)
[O]Cc1cc(C=O)on1: O=Cc1cc(C[O-])no1; 60.8
[O]c1cc(C(=O)O)on1: O=C(O)c1cc([O-])no1; 77.1
[O]C(=O)c1cc(O)no1: O=C([O-])c1cc(O)no1; 95.6